## Conformers (computed, gas phase, atoms numbered as in the SMILES, hydrogens last, from a machine-learned potential, ±0.004 eV)

### C=CCCN(C)/C=C/C#CC

| conformer | shape | relative energy (eV) |
| --- | --- | --- |
| 1 | C1-C2-C3-C4 115°; C2-C3-C4-N5 177°; C3-C4-N5-C6 68°; C4-N5-C7-C8 153° | 0.000 |
| 2 | C1-C2-C3-C4 116°; C2-C3-C4-N5 62°; C3-C4-N5-C6 65°; C4-N5-C7-C8 157° | 0.001 |
| 3 | C1-C2-C3-C4 116°; C2-C3-C4-N5 178°; C3-C4-N5-C6 -69°; C4-N5-C7-C8 -153° | 0.003 |
| 4 | C1-C2-C3-C4 -121°; C2-C3-C4-N5 60°; C3-C4-N5-C6 62°; C4-N5-C7-C8 159° | 0.013 |
| 5 | C1-C2-C3-C4 120°; C2-C3-C4-N5 -65°; C3-C4-N5-C6 84°; C4-N5-C7-C8 159° | 0.020 |

### C=CCCN(C)/C=C\C#CC

| conformer | shape | relative energy (eV) |
| --- | --- | --- |
| 1 | C1-C2-C3-C4 116°; C2-C3-C4-N5 180°; C3-C4-N5-C6 -76°; C4-N5-C7-C8 12° | 0.000 |
| 2 | C1-C2-C3-C4 -1°; C2-C3-C4-N5 177°; C3-C4-N5-C6 76°; C4-N5-C7-C8 -8° | 0.028 |
| 3 | C1-C2-C3-C4 120°; C2-C3-C4-N5 -65°; C3-C4-N5-C6 90°; C4-N5-C7-C8 -10° | 0.048 |
| 4 | C1-C2-C3-C4 116°; C2-C3-C4-N5 60°; C3-C4-N5-C6 66°; C4-N5-C7-C8 158° | 0.049 |
| 5 | C1-C2-C3-C4 123°; C2-C3-C4-N5 -54°; C3-C4-N5-C6 -63°; C4-N5-C7-C8 9° | 0.049 |

### C=C[C@@H](N/C=C/c1ccc(N)cc1)[Si](C)(C)C

| conformer | shape | relative energy (eV) |
| --- | --- | --- |
| 1 | C1-C2-C3-N4 -13°; C2-C3-N4-C5 -70°; C3-N4-C5-C6 -8°; C5-C6-C7-C8 -159°; C9-C10-N11-H27 28° | 0.000 |
| 2 | C1-C2-C3-N4 -15°; C2-C3-N4-C5 -82°; C3-N4-C5-C6 16°; C5-C6-C7-C8 20°; C9-C10-N11-H27 28° | 0.015 |
| 3 | C1-C2-C3-N4 -11°; C2-C3-N4-C5 -66°; C3-N4-C5-C6 157°; C5-C6-C7-C8 21°; C9-C10-N11-H27 -156° | 0.035 |
| 4 | C1-C2-C3-N4 -16°; C2-C3-N4-C5 -73°; C3-N4-C5-C6 -148°; C5-C6-C7-C8 10°; C9-C10-N11-H27 -157° | 0.053 |
| 5 | C1-C2-C3-N4 -5°; C2-C3-N4-C5 -151°; C3-N4-C5-C6 14°; C5-C6-C7-C8 -165°; C9-C10-N11-H27 155° | 0.084 |

### COC/C=C\c1ccccc1

| conformer | shape | relative energy (eV) |
| --- | --- | --- |
| 1 | C1-O2-C3-C4 180°; O2-C3-C4-C5 97°; C4-C5-C6-C7 -39° | 0.000 |
| 2 | C1-O2-C3-C4 -72°; O2-C3-C4-C5 140°; C4-C5-C6-C7 38° | 0.012 |
| 3 | C1-O2-C3-C4 64°; O2-C3-C4-C5 88°; C4-C5-C6-C7 148° | 0.022 |

### C=C(CO/C=C/C1CCC1)N(C)C

| conformer | shape | relative energy (eV) |
| --- | --- | --- |
| 1 | C1-C2-C3-O4 126°; C2-C3-O4-C5 177°; C3-O4-C5-C6 1°; C5-C6-C7-C8 -129°; C1-C2-N11-C12 145° | 0.000 |
| 2 | C1-C2-C3-O4 109°; C2-C3-O4-C5 -67°; C3-O4-C5-C6 174°; C5-C6-C7-C8 128°; C1-C2-N11-C12 -146° | 0.047 |
| 3 | C1-C2-C3-O4 120°; C2-C3-O4-C5 -78°; C3-O4-C5-C6 2°; C5-C6-C7-C8 -127°; C1-C2-N11-C12 -10° | 0.069 |
| 4 | C1-C2-C3-O4 101°; C2-C3-O4-C5 176°; C3-O4-C5-C6 170°; C5-C6-C7-C8 -128°; C1-C2-N11-C12 -6° | 0.093 |

### COCC[C@@H](CC=O)C(N)=O

| conformer | shape | relative energy (eV) |
| --- | --- | --- |
| 1 | C1-O2-C3-C4 -176°; O2-C3-C4-C5 63°; C3-C4-C5-C6 128°; C4-C5-C6-C7 -68°; C5-C6-C7-O8 -2°; hydrogen bond N10-H···O2 1.96 Å | 0.000 |
| 2 | C1-O2-C3-C4 -180°; O2-C3-C4-C5 -61°; C3-C4-C5-C6 85°; C4-C5-C6-C7 -158°; C5-C6-C7-O8 0°; hydrogen bond N10-H···O8 2.09 Å | 0.043 |
| 3 | C1-O2-C3-C4 -177°; O2-C3-C4-C5 -175°; C3-C4-C5-C6 177°; C4-C5-C6-C7 -162°; C5-C6-C7-O8 4°; hydrogen bond N10-H···O8 2.23 Å | 0.054 |
| 4 | C1-O2-C3-C4 177°; O2-C3-C4-C5 55°; C3-C4-C5-C6 61°; C4-C5-C6-C7 -176°; C5-C6-C7-O8 4° | 0.058 |
| 5 | C1-O2-C3-C4 -74°; O2-C3-C4-C5 -57°; C3-C4-C5-C6 174°; C4-C5-C6-C7 -163°; C5-C6-C7-O8 4°; hydrogen bond N10-H···O8 2.26 Å | 0.066 |